Bond lengths and angles of C=C/C=C(\C(=O)OC(F)(F)F)c1ccc(F)cc1, computed (gas phase, atoms numbered as in the SMILES, hydrogens last):

bond	length (Å)
C1=C2	1.341
C2-C3	1.449
C3=C4	1.352
C4-C5	1.483
C5=O6	1.194
C5-O7	1.389
O7-C8	1.368
C8-F9	1.322
C8-F10	1.324
C8-F11	1.321
C4-C12	1.479
C12:C13	1.398
C13:C14	1.387
C14:C15	1.384
C15-F16	1.341
C15:C17	1.382
C17:C18	1.389
C18:C12	1.396

angle	value (degrees)
C1-C2-C3	120.8
C2-C3-C4	128.4
C3-C4-C5	119.7
C3-C4-C12	121.2
C5-C4-C12	119.0
C4-C5-O6	127.7
C4-C5-O7	109.7
O6-C5-O7	122.6
C5-O7-C8	118.0
O7-C8-F9	112.3
O7-C8-F10	112.0
O7-C8-F11	106.6
F9-C8-F10	108.8
F9-C8-F11	108.5